## Deprotonation enthalpies of C#CNC(=S)Nc1ccccc1 (computed, isolated molecules, 298.15 K, from a machine-learned potential, ±0.5 kcal/mol)

| ion formed | atom | deprotonation enthalpy (kcal/mol) |
| --- | --- | --- |
| C#C[N-]C(=S)Nc1ccccc1 | N | 327.1 |
| C#CNC(=S)[N-]c1ccccc1 | N | 332.9 |
| [C-]#CNC(=S)Nc1ccccc1 | C | 354.5 |